**Bonds broken and formed, calculated (isolated molecules, 298.15 K, bond dissociation enthalpies in kJ/mol, from a machine-learned potential, ±2 kJ/mol)**

Cc1ccc(C)nn1 + O → Cc1ccc(CO)nn1 + [H][H]: ΔH 89 kJ/mol
  broken: C-H in Cc1ccc(C)nn1 384, O-H in O 496
  formed: C-O in Cc1ccc(CO)nn1 356, H-H in [H][H] 435

Cc1ccc(F)nn1 + CCl → CC + Fc1ccc(Cl)nn1: ΔH 15 kJ/mol
  broken: C-C in Cc1ccc(F)nn1 431, C-Cl in CCl 350
  formed: C-C in CC 377, C-Cl in Fc1ccc(Cl)nn1 389

Cc1ccc(N)nn1 + OO → NO + Cc1ccc(O)nn1: ΔH -98 kJ/mol
  broken: N-C in Cc1ccc(N)nn1 441, O-O in OO 210
  formed: N-O in NO 266, C-O in Cc1ccc(O)nn1 483

Cc1ccc(S(C)(=O)=O)nn1 + O → CS(=O)(=O)O + Cc1cccnn1: ΔH -16 kJ/mol
  broken: S-C in Cc1ccc(S(C)(=O)=O)nn1 321, O-H in O 496
  formed: S-O in CS(=O)(=O)O 378, C-H in Cc1cccnn1 455

FC(F)(F)c1ccc(Br)nn1 + C → Cc1ccc(C(F)(F)F)nn1 + Br: ΔH -34 kJ/mol
  broken: C-Br in FC(F)(F)c1ccc(Br)nn1 324, C-H in C 438
  formed: C-C in Cc1ccc(C(F)(F)F)nn1 431, Br-H in Br 365